# Calculated vibrations (isolated molecules, harmonic)

## C[C@H](CC1CC1)CC(C)(C)C, C11H22

Frequencies (harmonic, cm-1): 40, 57, 75, 126, 170, 192, 227, 248, 260, 276, 291, 306, 340, 358, 381, 405, 414, 441, 475, 517, 754, 781, 809, 832, 861, 883, 906, 931, 945, 949, 950, 959, 982, 1009, 1037, 1040, 1046, 1072, 1081, 1113, 1138, 1158, 1182, 1202, 1226, 1231, 1242, 1273, 1293, 1303, 1324, 1344, 1378, 1395, 1401, 1403, 1412, 1428, 1431, 1473, 1485, 1487, 1488, 1490, 1494, 1506, 1507, 1513, 1516, 1519, 1524, 3004, 3007, 3020, 3021, 3024, 3027, 3028, 3049, 3051, 3094, 3095, 3097, 3099, 3101, 3104, 3107, 3117, 3137, 3144, 3158, 3224, 3237
Zero-point energy: 8.384 eV
Entropy at 298.15 K (vibrations below 60 cm^-1 counted as 60): 471.6 J/(mol K)
Rotational constants (GHz): 1.592, 0.629, 0.531

## Cc1ccc([P@H]CS)cc1, C8H11PS

Frequencies (harmonic, cm-1): 32, 39, 55, 102, 154, 225, 242, 257, 336, 358, 375, 408, 505, 606, 630, 647, 676, 726, 772, 812, 822, 853, 859, 910, 964, 968, 987, 1010, 1040, 1065, 1127, 1133, 1183, 1208, 1224, 1244, 1303, 1340, 1418, 1427, 1435, 1497, 1498, 1536, 1606, 1651, 2415, 2694, 3039, 3055, 3107, 3112, 3129, 3162, 3169, 3181, 3188
Zero-point energy: 4.496 eV
Entropy at 298.15 K (vibrations below 60 cm^-1 counted as 60): 443.0 J/(mol K)
Rotational constants (GHz): 1.814, 0.548, 0.492

## CC(C)(C)[C@H]1C[C@@H](N)C(=O)O1, C8H15NO2

Frequencies (harmonic, cm-1): 60, 76, 114, 192, 217, 225, 257, 264, 267, 296, 311, 329, 377, 390, 433, 521, 547, 599, 639, 743, 786, 811, 897, 925, 953, 956, 965, 985, 1015, 1033, 1044, 1056, 1095, 1163, 1191, 1207, 1244, 1254, 1269, 1312, 1324, 1330, 1368, 1402, 1403, 1408, 1426, 1435, 1487, 1492, 1496, 1500, 1514, 1515, 1530, 1670, 1844, 3015, 3027, 3031, 3034, 3039, 3063, 3101, 3105, 3108, 3113, 3124, 3127, 3140, 3493, 3574
Zero-point energy: 6.215 eV
Entropy at 298.15 K (vibrations below 60 cm^-1 counted as 60): 440.2 J/(mol K)
Rotational constants (GHz): 2.025, 0.740, 0.635

## C[Si](C)(CS(=O)(=O)c1nnon1)c1nnnc(C#N)c1Cl, C8H8ClN7O3SSi

Frequencies (harmonic, cm-1): 26, 28, 38, 47, 66, 90, 107, 114, 138, 147, 159, 165, 168, 184, 198, 204, 217, 220, 251, 302, 311, 323, 344, 366, 383, 416, 432, 511, 531, 540, 549, 589, 611, 655, 658, 662, 696, 702, 716, 742, 773, 794, 807, 811, 829, 862, 870, 879, 949, 967, 1040, 1070, 1071, 1099, 1162, 1188, 1192, 1257, 1273, 1295, 1301, 1344, 1393, 1415, 1434, 1457, 1460, 1464, 1474, 1478, 1530, 1551, 2293, 3034, 3034, 3046, 3111, 3114, 3116, 3133, 3148
Zero-point energy: 4.843 eV
Entropy at 298.15 K (vibrations below 60 cm^-1 counted as 60): 636.9 J/(mol K)
Rotational constants (GHz): 0.323, 0.259, 0.197

## C=C[C@H](CN)OC/C=C/CC(=O)O, C9H15NO3

Frequencies (harmonic, cm-1): 16, 25, 41, 67, 74, 94, 117, 132, 198, 221, 230, 281, 300, 312, 329, 393, 450, 488, 517, 535, 629, 649, 657, 697, 763, 844, 888, 895, 933, 940, 948, 989, 996, 1022, 1046, 1048, 1101, 1110, 1122, 1154, 1171, 1173, 1213, 1232, 1271, 1293, 1302, 1315, 1327, 1335, 1353, 1396, 1399, 1417, 1433, 1458, 1464, 1488, 1514, 1668, 1691, 1738, 1823, 2969, 2973, 3008, 3039, 3050, 3095, 3103, 3141, 3145, 3155, 3199, 3236, 3499, 3584, 3775
Zero-point energy: 6.428 eV
Entropy at 298.15 K (vibrations below 60 cm^-1 counted as 60): 519.4 J/(mol K)
Rotational constants (GHz): 1.360, 0.284, 0.269